Relaxed molecules: computed positions (Å); atoms in no particular order

H1: at (-2.930, 1.577, 1.349)
N2: at (-0.540, 0.572, 2.405)
H3: at (0.327, -2.909, -0.919)
H4: at (-2.191, 3.533, -2.177)
C5: at (2.035, -0.938, 1.236)
H6: at (-2.842, 0.427, -0.002)
C7: at (-2.615, 2.850, -1.441)
C8: at (-0.267, -1.926, 1.520)
H9: at (-3.394, 3.386, -0.899)
C10: at (-0.339, 1.215, -1.375)
H11: at (3.985, -0.099, 0.855)
C12: at (-2.256, 1.053, 0.672)
Cl13: at (4.697, -1.003, -1.736)
H14: at (2.363, -2.516, -2.279)
H15: at (-0.679, 1.561, 2.588)
C16: at (1.001, -1.728, 0.741)
C17: at (3.180, -0.713, 0.478)
H18: at (-3.060, 2.001, -1.961)
H19: at (-0.975, 0.475, -1.863)
H20: at (-0.122, -1.727, 2.578)
C21: at (1.127, -2.296, -0.526)
H22: at (-0.657, -2.931, 1.378)
C23: at (2.261, -2.078, -1.297)
P24: at (-1.295, 2.330, -0.276)
H25: at (0.432, 0.700, -0.802)
C26: at (3.278, -1.283, -0.783)
H27: at (0.156, 1.817, -2.138)
O28: at (-1.303, -1.068, 1.005)
H29: at (1.931, -0.480, 2.209)
C30: at (-1.306, 0.202, 1.461)

Bonds of each atom but hydrogen, with their lengths:
N2: H15 1.015, C30 1.271
C5: C16 1.392, C17 1.391, H29 1.080
C7: H4 1.090, H9 1.090, H18 1.091, P24 1.836
C8: C16 1.501, H20 1.086, H22 1.087, O28 1.440
C10: H19 1.091, P24 1.834, H25 1.090, H27 1.091
C12: H1 1.090, H6 1.091, P24 1.858, C30 1.500
Cl13: C26 1.732
C16: C5 1.392, C8 1.501, C21 1.394
C17: C5 1.391, H11 1.080, C26 1.387
C21: H3 1.082, C16 1.394, C23 1.388
C23: H14 1.080, C21 1.388, C26 1.389
P24: C7 1.836, C10 1.834, C12 1.858
C26: Cl13 1.732, C17 1.387, C23 1.389
O28: C8 1.440, C30 1.349
C30: N2 1.271, C12 1.500, O28 1.349

Double bond: N2=C30
Aromatic bonds: C5:C16, C5:C17, C16:C21, C17:C26, C21:C23, C23:C26

SMILES: CP(C)CC(=N)OCc1ccc(Cl)cc1

Atoms in the order of the SMILES: C7, P24, C10, C12, C30, N2, O28, C8, C16, C5, C17, C26, Cl13, C23, C21

H1: at (2.186, 0.231, 1.526)
H2: at (-0.067, -2.682, 0.451)
C3: at (-0.862, -0.693, 0.425)
H4: at (1.844, 1.159, -0.404)
C5: at (0.073, 2.328, -0.186)
C6: at (-0.232, -2.069, -1.550)
C7: at (0.762, 1.015, -0.433)
N8: at (0.420, -0.017, 0.520)
H9: at (-1.713, -2.576, -0.160)
C10: at (-0.734, -2.093, -0.178)
H11: at (0.529, 0.655, -1.437)
C12: at (-0.654, 2.615, 0.890)
O13: at (1.000, -1.181, 2.386)
C14: at (1.248, -0.343, 1.539)
C15: at (0.177, -2.027, -2.684)
H16: at (-1.524, -0.074, -0.175)
H17: at (-1.117, 3.583, 1.006)
H18: at (-1.276, -0.785, 1.429)
H19: at (0.537, -2.007, -3.682)
H20: at (-0.801, 1.892, 1.682)
H21: at (0.204, 3.072, -0.963)

Bonds of each atom but hydrogen, with their lengths:
C3: N8 1.452, C10 1.530, H16 1.087, H18 1.090
C5: C7 1.503, C12 1.330, H21 1.084
C6: C10 1.461, C15 1.206
C7: H4 1.092, C5 1.503, N8 1.446, H11 1.092
N8: C3 1.452, C7 1.446, C14 1.353
C10: H2 1.090, C3 1.530, C6 1.461, H9 1.092
C12: C5 1.330, H17 1.079, H20 1.082
O13: C14 1.217
C14: H1 1.100, N8 1.353, O13 1.217
C15: C6 1.206, H19 1.061

Double bonds: C5=C12, O13=C14
Triple bond: C6#C15

SMILES: C#CCCN(C=O)CC=C

Atoms in the order of the SMILES: C15, C6, C10, C3, N8, C14, O13, C7, C5, C12

C1: at (2.163, 1.090, 0.448)
H2: at (-3.887, -1.709, 0.219)
O3: at (4.269, -0.221, 0.775)
O4: at (-2.787, 0.816, -1.968)
H5: at (-4.708, -1.184, -1.283)
C6: at (-0.201, 0.552, -0.144)
C7: at (0.750, 0.758, 0.777)
B8: at (3.019, -0.243, 0.244)
O9: at (-1.982, -0.024, 1.362)
C10: at (-4.079, -0.878, -0.451)
H11: at (0.512, 0.623, 1.826)
H12: at (1.672, -1.287, -0.714)
S13: at (-2.565, -0.370, -1.192)
O14: at (2.588, -1.334, -0.432)
C15: at (-1.536, 0.096, 0.250)
H16: at (-4.516, -0.036, 0.076)
H17: at (2.175, 1.613, -0.520)
H18: at (3.595, 1.637, 1.637)
H19: at (4.759, -1.033, 0.627)
O20: at (-1.921, -1.506, -1.789)
O21: at (2.702, 1.936, 1.452)
H22: at (-0.021, 0.701, -1.203)

Bonds of each atom but hydrogen, with their lengths:
C1: C7 1.488, B8 1.597, H17 1.100, O21 1.419
O3: B8 1.358, H19 0.960
O4: S13 1.435
C6: C7 1.340, C15 1.465, H22 1.084
C7: C1 1.488, C6 1.340, H11 1.084
B8: C1 1.597, O3 1.358, O14 1.354
O9: C15 1.204
C10: H2 1.085, H5 1.087, S13 1.760, H16 1.085
S13: O4 1.435, C10 1.760, C15 1.832, O20 1.436
O14: B8 1.354, H12 0.960
C15: C6 1.465, O9 1.204, S13 1.832
O20: S13 1.436
O21: C1 1.419, H18 0.960

Double bonds: O4=S13, C6=C7, O9=C15, S13=O20

C1 [C@@H]: H17, O21, B8 clockwise seen from C7
C6=C7 E: C15 and C1 on opposite sides

SMILES: CS(=O)(=O)C(=O)/C=C/[C@@H](O)B(O)O

Atoms in the order of the SMILES: C10, S13, O4, O20, C15, O9, C6, C7, C1, O21, B8, O14, O3